# Calculated enthalpies of isomers (gas phase, 298.15 K)

## C7H7NO3 (±2 kJ/mol)

{"isomer": "O=C(O)c1cncc(CO)c1", "delta_h_relative_to_the_lowest_isomer_listed_kj_per_mol": 0}
{"isomer": "C=C(C)c1cc(C(=O)O)no1", "delta_h_relative_to_the_lowest_isomer_listed_kj_per_mol": 148}
{"isomer": "C=Cc1cc(OC(C)=O)on1", "delta_h_relative_to_the_lowest_isomer_listed_kj_per_mol": 196}
{"isomer": "C=Cc1cc(OC(C)=O)no1", "delta_h_relative_to_the_lowest_isomer_listed_kj_per_mol": 197}
{"isomer": "CC(=O)c1cc([C@@H]2CO2)on1", "delta_h_relative_to_the_lowest_isomer_listed_kj_per_mol": 288}
{"isomer": "c1c([C@@H]2CO2)noc1[C@@H]1CO1", "delta_h_relative_to_the_lowest_isomer_listed_kj_per_mol": 411}

## C6H13BO3S (±0.9 kJ/mol)

{"isomer": "OCC[C@@H]1SCC[C@H]1B(O)O", "delta_h_relative_to_the_lowest_isomer_listed_kj_per_mol": 0}
{"isomer": "OCC[C@@H]1SCC[C@@H]1B(O)O", "delta_h_relative_to_the_lowest_isomer_listed_kj_per_mol": 11}

## C4H6ClN (±1.2 kJ/mol)

{"isomer": "C=CCC(=N)Cl", "delta_h_relative_to_the_lowest_isomer_listed_kj_per_mol": 0}
{"isomer": "N/C=C/C=C\\Cl", "delta_h_relative_to_the_lowest_isomer_listed_kj_per_mol": 8}
{"isomer": "C=CC(=N)CCl", "delta_h_relative_to_the_lowest_isomer_listed_kj_per_mol": 9}
{"isomer": "C=C(N)/C=C/Cl", "delta_h_relative_to_the_lowest_isomer_listed_kj_per_mol": 13}
{"isomer": "NC=C=CCCl", "delta_h_relative_to_the_lowest_isomer_listed_kj_per_mol": 90}
{"isomer": "C=C[C@@H]1N[C@H]1Cl", "delta_h_relative_to_the_lowest_isomer_listed_kj_per_mol": 91}
{"isomer": "ClN1C=CCC1", "delta_h_relative_to_the_lowest_isomer_listed_kj_per_mol": 91}
{"isomer": "NCC#CCCl", "delta_h_relative_to_the_lowest_isomer_listed_kj_per_mol": 109}

## C14H18O3 (±3 kJ/mol)

{"isomer": "CC(=O)C[C@@H](O)CC(=O)Cc1ccc(C)cc1", "delta_h_relative_to_the_lowest_isomer_listed_kj_per_mol": 0}
{"isomer": "COc1ccc(/C=C/C(=O)OCC(C)C)cc1", "delta_h_relative_to_the_lowest_isomer_listed_kj_per_mol": 59}
{"isomer": "COc1ccc(CC(=O)C[C@@H](O)C2CC2)cc1", "delta_h_relative_to_the_lowest_isomer_listed_kj_per_mol": 147}
{"isomer": "C=CO[C@@H](/C=C/c1ccc(OC)cc1)CCO", "delta_h_relative_to_the_lowest_isomer_listed_kj_per_mol": 214}
{"isomer": "C=CO[C@@H](/C=C/COC)c1ccc(OC)cc1", "delta_h_relative_to_the_lowest_isomer_listed_kj_per_mol": 274}
{"isomer": "C#CCC(Cc1ccc(OC)cc1)(OC)OC", "delta_h_relative_to_the_lowest_isomer_listed_kj_per_mol": 295}

## C13H14O2 (±3 kJ/mol)

{"isomer": "C=CCC(=O)CCC(=O)c1ccccc1", "delta_h_relative_to_the_lowest_isomer_listed_kj_per_mol": 0}
{"isomer": "COc1ccc(/C=C/C=C/[C@@H]2CO2)cc1", "delta_h_relative_to_the_lowest_isomer_listed_kj_per_mol": 191}

## C15H24O3S (±1.2 kJ/mol)

{"isomer": "CC(=O)[C@@H]1CC[C@@H](S(=O)(=O)[C@@H]2CC[C@H]3CCC[C@H]32)C1", "delta_h_relative_to_the_lowest_isomer_listed_kj_per_mol": 0}
{"isomer": "CC(=O)[C@@H]1CC[C@@H](S(=O)(=O)[C@H]2CC[C@@H]3CCC[C@@H]32)C1", "delta_h_relative_to_the_lowest_isomer_listed_kj_per_mol": 2}
{"isomer": "CC(=O)[C@@H]1CC[C@@H](S(=O)(=O)[C@@H]2CC[C@@H]3CCC[C@@H]32)C1", "delta_h_relative_to_the_lowest_isomer_listed_kj_per_mol": 7}
{"isomer": "CC(=O)[C@@H]1CC[C@@H](S(=O)(=O)[C@@H]2CC[C@@H]3CCC[C@H]32)C1", "delta_h_relative_to_the_lowest_isomer_listed_kj_per_mol": 33}

## C12H14BClN2O7S (±1.4 kJ/mol)

{"isomer": "CC[C@@H]1NC[C@H](B(O)OC(=O)Oc2c([N+](=O)[O-])ccc(O)c2Cl)S1", "delta_h_relative_to_the_lowest_isomer_listed_kj_per_mol": 0}
{"isomer": "CC[C@@H]1NC[C@@H](B(O)OC(=O)Oc2c([N+](=O)[O-])ccc(O)c2Cl)S1", "delta_h_relative_to_the_lowest_isomer_listed_kj_per_mol": 9}

## C10H9FO2 (±2 kJ/mol)

{"isomer": "CC(=O)CC(=O)c1ccc(F)cc1", "delta_h_relative_to_the_lowest_isomer_listed_kj_per_mol": 0}
{"isomer": "COC(=O)/C=C/c1ccc(F)cc1", "delta_h_relative_to_the_lowest_isomer_listed_kj_per_mol": 21}
{"isomer": "O=C(CF)CC(=O)c1ccccc1", "delta_h_relative_to_the_lowest_isomer_listed_kj_per_mol": 26}